## Computed conformers (isolated molecules, atoms numbered as in the SMILES, hydrogens last, from a machine-learned potential, ±0.4 kJ/mol)

### Nc1ccc(CC(=O)Cc2ccncc2)cc1

conformer  shape                                                                                         ΔE (kJ/mol)
1          H18-N1-C2-C3 -155°; C4-C5-C6-C7 110°; C5-C6-C7-O8 125°; C6-C7-C9-C10 92°; C7-C9-C10-C11 54°   0.00
2          H18-N1-C2-C3 -156°; C4-C5-C6-C7 -68°; C5-C6-C7-O8 126°; C6-C7-C9-C10 101°; C7-C9-C10-C11 66°  1.33
3          H18-N1-C2-C3 27°; C4-C5-C6-C7 61°; C5-C6-C7-O8 -127°; C6-C7-C9-C10 59°; C7-C9-C10-C11 60°     4.33
4          H18-N1-C2-C3 156°; C4-C5-C6-C7 117°; C5-C6-C7-O8 121°; C6-C7-C9-C10 -61°; C7-C9-C10-C11 -63°  4.33
5          H18-N1-C2-C3 157°; C4-C5-C6-C7 117°; C5-C6-C7-O8 117°; C6-C7-C9-C10 -70°; C7-C9-C10-C11 112°  4.87

### C=C[C@@]1(C(=O)O[C@@H]2CNC[C@@]34C[C@@H]3NCN[C@@H]24)CCNCN1

conformer  shape                                                                       ΔE (kJ/mol)
1          C1-C2-C3-C4 106°; C2-C3-C4-O5 39°; C3-C4-O6-C7 176°; C4-O6-C7-C8 62°        0.00
2          C1-C2-C3-C4 100°; C2-C3-C4-O5 -139°; C3-C4-O6-C7 179°; C4-O6-C7-C8 -76°     3.24
3          C1-C2-C3-C4 -99°; C2-C3-C4-O5 40°; C3-C4-O6-C7 -177°; C4-O6-C7-C8 -130°     10.54
4          C1-C2-C3-C4 -111°; C2-C3-C4-O5 -130°; C3-C4-O6-C7 -178°; C4-O6-C7-C8 -142°  12.39
5          C1-C2-C3-C4 104°; C2-C3-C4-O5 -133°; C3-C4-O6-C7 179°; C4-O6-C7-C8 -90°     15.22

### COc1cc(=O)c2ccccc2o1

conformer  shape             ΔE (kJ/mol)
1          C1-O2-C3-C4 -1°   0.00
2          C1-O2-C3-C4 179°  7.07